Computed isomers (gas phase, 298.15 K)

C8H14F2O (±0.5 kcal/mol):

isomer: enthalpy above the lowest of these (kcal/mol)
- CO[C@H]1CC[C@@H](C)[C@@H]1C(F)F: 3.7
- C[C@]1(C(F)F)CC[C@@H]1CCO: 12.5
- CO[C@H]1CCC[C@H](C(F)F)C1: 0.0

C9H17NS (±0.2 kcal/mol):

- C1CC[C@H]2NCCC[C@H]2SC1: 0.2
- C1CC[C@H]2NCCC[C@@H]2SC1: 0.0